Computed effects of one substituent (gas phase, 298.15 K, from a machine-learned potential, ±0.5 kcal/mol):

Bond dissociation enthalpy

substituent: molecule, product, bond dissociation enthalpy (kcal/mol)
- 4-aminophenyl: C#CCCOCc1ccc(N)cc1, C#CCC[O] + [CH2]c1ccc(N)cc1, 72.5
- phenyl: C#CCCOCc1ccccc1, C#CCC[O] + [CH2]c1ccccc1, 73.1
- formyl: C#CCCOCC=O, C#CCC[O] + [CH2]C=O, 76.5
- dimethylphosphino: C#CCCOCP(C)C, C#CCC[O] + [CH2]P(C)C, 79.2
- H: C#CCCOC, C#CCC[O] + [CH3], 83.7
- methyl: C#CCCOCC, C#CCC[O] + [CH2]C, 86.0
- isopropyl: C#CCCOCC(C)C, C#CCC[O] + [CH2]C(C)C, 86.6
- methoxy: C#CCCOCOC, C#CCC[O] + [CH2]OC, 88.7

Deprotonation enthalpy

substituent: molecule, product, deprotonation enthalpy (kcal/mol)
- formyl: O=CCCCCCO, O=C[CH-]CCCCO, 349.1
- acetyl: CC(=O)CCCCCO, CC(=O)[CH-]CCCCO, 353.0
- nitro: O=[N+]([O-])CCCCCO, O=[N+]([O-])[CH-]CCCCO, 353.7
- carboxy: O=C(O)CCCCCO, O=C(O)[CH-]CCCCO, 356.2
- methylsulfonyl: CS(=O)(=O)CCCCCO, CS(=O)(=O)[CH-]CCCCO, 360.5
- methoxycarbonyl: COC(=O)CCCCCO, COC(=O)[CH-]CCCCO, 361.1
- carbamoyl: NC(=O)CCCCCO, NC(=O)[CH-]CCCCO, 361.3
- cyano: N#CCCCCCO, N#C[CH-]CCCCO, 371.8

Hydrolysis of the C(=O)-N bond with O

substituent: molecule, product, reaction enthalpy (kcal/mol)
- H: O=C(NCBr)c1ccccc1, NCBr + O=C(O)c1ccccc1, 0.7
- bromo: O=C(NCBr)c1cccc(Br)c1, NCBr + O=C(O)c1cccc(Br)c1, 0.7
- nitro: O=C(NCBr)c1cccc([N+](=O)[O-])c1, NCBr + O=C(O)c1cccc([N+](=O)[O-])c1, 0.8
- mercapto: O=C(NCBr)c1cccc(S)c1, NCBr + O=C(O)c1cccc(S)c1, 0.8
- vinyl: C=Cc1cccc(C(=O)NCBr)c1, C=Cc1cccc(C(=O)O)c1 + NCBr, 0.9
- acetyl: CC(=O)c1cccc(C(=O)NCBr)c1, CC(=O)c1cccc(C(=O)O)c1 + NCBr, 1.2
- carboxy: O=C(O)c1cccc(C(=O)NCBr)c1, NCBr + O=C(O)c1cccc(C(=O)O)c1, 1.4
- benzyl: O=C(NCBr)c1cccc(Cc2ccccc2)c1, NCBr + O=C(O)c1cccc(Cc2ccccc2)c1, 1.5